Relaxed molecules, calculated positions (Å). Atoms in no particular order

24
C10H12N2
C 1.187 -2.617 0.426
H -1.103 2.148 0.884
H -3.715 1.327 0.309
H 0.057 -1.718 -1.167
H -2.947 2.675 -0.566
C 1.240 -0.262 -0.129
H 3.259 -0.940 2.516
C 0.760 0.880 -0.994
C 0.765 -1.555 -0.363
H 1.225 1.808 -0.655
C 2.560 -1.117 1.710
H -3.373 1.121 -2.291
N -2.814 0.777 -1.525
H -1.538 0.437 0.954
C -1.512 1.319 0.311
C 2.136 -0.055 0.916
H 0.815 -3.612 0.232
H 2.508 0.943 1.108
N -1.472 0.728 -1.941
C 2.088 -2.400 1.466
H 2.417 -3.227 2.079
H 1.050 0.719 -2.032
C -2.871 1.612 -0.313
C -0.725 1.009 -0.939

Bonds of each atom but hydrogen, with their lengths:
C1: C9 1.389, H17 1.080, C20 1.393
C6: C8 1.511, C9 1.397, C16 1.392
C8: C6 1.511, H10 1.092, H22 1.090, C24 1.492
C9: C1 1.389, H4 1.084, C6 1.397
C11: H7 1.081, C16 1.392, C20 1.389
N13: H12 1.009, N19 1.406, C23 1.473
C15: H2 1.088, H14 1.092, C23 1.524, C24 1.509
C16: C6 1.392, C11 1.392, H18 1.082
N19: N13 1.406, C24 1.281
C20: C1 1.393, C11 1.389, H21 1.081
C23: H3 1.086, H5 1.095, N13 1.473, C15 1.524
C24: C8 1.492, C15 1.509, N19 1.281

Double bond: N19=C24
Aromatic bonds: C1:C9, C1:C20, C6:C9, C6:C16, C11:C16, C11:C20

SMILES: c1ccc(CC2=NNCC2)cc1

Atoms in the order of the SMILES: C20, C11, C16, C6, C8, C24, N19, N13, C23, C15, C9, C1


26
C10H13ClFN
H 0.412 1.581 -2.662
C 1.076 -1.317 2.664
H -1.533 1.820 -0.271
C -2.709 0.073 -0.500
C 0.812 -2.179 1.610
C 0.785 1.218 -1.703
C 0.211 -0.278 0.223
C 0.383 -1.650 0.396
H 0.362 1.634 1.200
C -0.256 0.278 -1.102
F -2.888 -0.959 -1.416
H 0.175 -2.317 -0.429
N 2.033 0.505 -1.944
H -2.468 -0.384 0.459
C 0.915 0.055 2.523
Cl 1.618 -1.958 4.179
H 2.710 1.113 -2.384
H -0.370 -0.559 -1.792
H 0.896 2.095 -1.050
H -3.658 0.603 -0.419
C -1.606 0.987 -0.975
C 0.484 0.563 1.304
H 0.942 -3.243 1.739
H -1.888 1.405 -1.942
H 2.437 0.203 -1.065
H 1.126 0.710 3.355

Bonds of each atom but hydrogen, with their lengths:
C2: C5 1.387, C15 1.389, Cl16 1.732
C4: F11 1.391, H14 1.089, H20 1.090, C21 1.509
C5: C2 1.387, C8 1.392, H23 1.080
C6: H1 1.091, C10 1.526, N13 1.457, H19 1.099
C7: C8 1.394, C10 1.511, C22 1.397
C8: C5 1.392, C7 1.394, H12 1.081
C10: C6 1.526, C7 1.511, H18 1.091, C21 1.530
F11: C4 1.391
N13: C6 1.457, H17 1.011, H25 1.013
C15: C2 1.389, C22 1.389, H26 1.080
Cl16: C2 1.732
C21: H3 1.093, C4 1.509, C10 1.530, H24 1.091
C22: C7 1.397, H9 1.083, C15 1.389

Aromatic bonds: C2:C5, C2:C15, C5:C8, C7:C8, C7:C22, C15:C22

SMILES: NC[C@H](CCF)c1ccc(Cl)cc1

Atoms in the order of the SMILES: N13, C6, C10, C21, C4, F11, C7, C8, C5, C2, Cl16, C15, C22


19
C5H9ClO3S
H 1.969 -0.134 -0.247
Cl -1.987 -2.298 -2.077
C 0.895 0.055 -0.276
H 1.283 2.286 1.621
H 2.440 0.992 2.090
O -0.988 0.661 1.422
H -2.943 0.401 -1.710
O 0.610 -1.136 2.029
C 1.413 1.339 2.137
H -1.764 -1.076 -0.097
O -1.140 1.133 -2.233
H 0.702 1.026 -0.724
C -1.847 0.301 -1.721
H 1.090 1.427 3.172
H 0.572 -1.047 -2.066
C 0.198 -1.069 -1.044
H 0.465 -2.029 -0.605
S 0.350 0.132 1.412
C -1.316 -0.964 -1.080

Bonds of each atom but hydrogen, with their lengths:
Cl2: C19 1.795
C3: H1 1.091, H12 1.087, C16 1.529, S18 1.775
O6: S18 1.439
O8: S18 1.434
C9: H4 1.086, H5 1.085, H14 1.088, S18 1.764
O11: C13 1.206
C13: H7 1.101, O11 1.206, C19 1.514
C16: C3 1.529, H15 1.089, H17 1.089, C19 1.518
S18: C3 1.775, O6 1.439, O8 1.434, C9 1.764
C19: Cl2 1.795, H10 1.086, C13 1.514, C16 1.518

Double bonds: O6=S18, O8=S18, O11=C13

SMILES: CS(=O)(=O)CC[C@H](Cl)C=O

Atoms in the order of the SMILES: C9, S18, O6, O8, C3, C16, C19, Cl2, C13, O11


22
C10H9ClFN
H 1.021 0.533 1.795
H 3.322 2.620 -3.042
C 0.579 0.322 0.825
C -2.398 -1.734 -0.253
F -4.111 -2.676 1.044
H -0.761 -0.829 -1.274
Cl 2.839 0.339 -3.051
C -1.263 -0.729 2.076
H 0.799 0.635 -1.254
C -0.646 -0.472 0.849
H -2.854 -2.145 -1.142
C -2.981 -1.956 0.983
H -2.921 -1.668 3.098
C 1.196 0.812 -0.265
C -2.437 -1.468 2.155
C 2.421 1.585 -0.126
C -1.230 -0.992 -0.314
H -0.820 -0.338 2.983
H 2.777 1.718 0.894
H 1.645 2.301 -2.535
N 3.134 2.126 -1.042
C 2.688 2.014 -2.407

Bonds of each atom but hydrogen, with their lengths:
C3: H1 1.087, C10 1.460, C14 1.345
C4: H11 1.080, C12 1.385, C17 1.385
F5: C12 1.341
Cl7: C22 1.801
C8: C10 1.397, C15 1.389, H18 1.082
C10: C3 1.460, C8 1.397, C17 1.401
C12: C4 1.385, F5 1.341, C15 1.381
C14: C3 1.345, H9 1.080, C16 1.455
C15: C8 1.389, C12 1.381, H13 1.079
C16: C14 1.455, H19 1.088, N21 1.281
C17: C4 1.385, H6 1.081, C10 1.401
N21: C16 1.281, C22 1.440
C22: H2 1.083, Cl7 1.801, H20 1.089, N21 1.440

Double bonds: C3=C14, C16=N21
Aromatic bonds: C4:C12, C4:C17, C8:C10, C8:C15, C10:C17, C12:C15

SMILES: Fc1ccc(/C=C/C=N\CCl)cc1

Atoms in the order of the SMILES: F5, C12, C15, C8, C10, C3, C14, C16, N21, C22, Cl7, C17, C4